## Bond strengths (calculated, isolated molecules, 298.15 K, some bonds left out, machine-learned potential, ±2 kJ/mol)

### NC(=O)ONc1ncc(C(=O)c2nc(CCO)n[nH]2)o1

{"bond": "C-H", "radicals_formed": "NC(=O)ONc1n[c]c(C(=O)c2nc(CCO)n[nH]2)o1 + hydrogen atom ([H])", "bond_dissociation_enthalpy_kj_per_mol": 500}
{"bond": "C-C", "radicals_formed": "NC(=O)ONc1ncc(C(=O)c2n[c]n[nH]2)o1 + [CH2]CO", "bond_dissociation_enthalpy_kj_per_mol": 495}
{"bond": "C-C", "radicals_formed": "NC(=O)ONc1nc[c]o1 + O=[C]c1nc(CCO)n[nH]1", "bond_dissociation_enthalpy_kj_per_mol": 495}
{"bond": "N-H", "radicals_formed": "[NH]C(=O)ONc1ncc(C(=O)c2nc(CCO)n[nH]2)o1 + hydrogen atom ([H])", "bond_dissociation_enthalpy_kj_per_mol": 480}
{"bond": "N-H", "radicals_formed": "NC(=O)ONc1ncc(C(=O)C2=NC(CCO)=N[N]2)o1 + hydrogen atom ([H])", "bond_dissociation_enthalpy_kj_per_mol": 467}
{"bond": "O-H", "radicals_formed": "NC(=O)ONc1ncc(C(=O)c2nc(CC[O])n[nH]2)o1 + hydrogen atom ([H])", "bond_dissociation_enthalpy_kj_per_mol": 466}
{"bond": "C-N", "radicals_formed": "amino radical ([NH2]) + O=[C]ONc1ncc(C(=O)c2nc(CCO)n[nH]2)o1", "bond_dissociation_enthalpy_kj_per_mol": 465}
{"bond": "C-C", "radicals_formed": "NC(=O)ONc1ncc([C]=O)o1 + OCCc1n[c][nH]n1", "bond_dissociation_enthalpy_kj_per_mol": 461}
{"bond": "C-O", "radicals_formed": "[CH2]Cc1n[nH]c(C(=O)c2cnc(NOC(N)=O)o2)n1 + hydroxyl radical ([OH])", "bond_dissociation_enthalpy_kj_per_mol": 422}
{"bond": "C-N", "radicals_formed": "[NH]OC(N)=O + O=C(c1nc(CCO)n[nH]1)c1cn[c]o1", "bond_dissociation_enthalpy_kj_per_mol": 421}
{"bond": "C-H", "radicals_formed": "NC(=O)ONc1ncc(C(=O)c2nc(C[CH]O)n[nH]2)o1 + hydrogen atom ([H])", "bond_dissociation_enthalpy_kj_per_mol": 399}
{"bond": "C-H", "radicals_formed": "NC(=O)ONc1ncc(C(=O)c2nc([CH]CO)n[nH]2)o1 + hydrogen atom ([H])", "bond_dissociation_enthalpy_kj_per_mol": 389}
{"bond": "C-C", "radicals_formed": "[CH2]c1n[nH]c(C(=O)c2cnc(NOC(N)=O)o2)n1 + [CH2]O", "bond_dissociation_enthalpy_kj_per_mol": 351}
{"bond": "N-H", "radicals_formed": "NC(=O)O[N]c1ncc(C(=O)c2nc(CCO)n[nH]2)o1 + hydrogen atom ([H])", "bond_dissociation_enthalpy_kj_per_mol": 345}
{"bond": "C-O", "radicals_formed": "N[C]=O + [O]Nc1ncc(C(=O)c2nc(CCO)n[nH]2)o1", "bond_dissociation_enthalpy_kj_per_mol": 302}
{"bond": "N-O", "radicals_formed": "NC([O])=O + [NH]c1ncc(C(=O)c2nc(CCO)n[nH]2)o1", "bond_dissociation_enthalpy_kj_per_mol": 174}

### C=CC=C(C(=O)Br)c1cccs1

{"bond": "C-C", "radicals_formed": "C=CC=[C]C(=O)Br + [c]1cccs1", "bond_dissociation_enthalpy_kj_per_mol": 497}
{"bond": "C-H", "radicals_formed": "C=CC=C(C(=O)Br)c1cc[c]s1 + hydrogen atom ([H])", "bond_dissociation_enthalpy_kj_per_mol": 492}
{"bond": "C-C", "radicals_formed": "vinyl radical ([CH]=C) + [CH]=C(C(=O)Br)c1cccs1", "bond_dissociation_enthalpy_kj_per_mol": 489}
{"bond": "C-H", "radicals_formed": "C=CC=C(C(=O)Br)c1[c]ccs1 + hydrogen atom ([H])", "bond_dissociation_enthalpy_kj_per_mol": 486}
{"bond": "C-H", "radicals_formed": "C=CC=C(C(=O)Br)c1c[c]cs1 + hydrogen atom ([H])", "bond_dissociation_enthalpy_kj_per_mol": 484}
{"bond": "C-H", "radicals_formed": "[CH]=CC=C(C(=O)Br)c1cccs1 + hydrogen atom ([H])", "bond_dissociation_enthalpy_kj_per_mol": 469}
{"bond": "C-H", "radicals_formed": "C=C[C]=C(C(=O)Br)c1cccs1 + hydrogen atom ([H])", "bond_dissociation_enthalpy_kj_per_mol": 423}
{"bond": "C-H", "radicals_formed": "C=[C]C=C(C(=O)Br)c1cccs1 + hydrogen atom ([H])", "bond_dissociation_enthalpy_kj_per_mol": 385}
{"bond": "C-Br", "radicals_formed": "C=CC=C([C]=O)c1cccs1 + bromine atom ([Br])", "bond_dissociation_enthalpy_kj_per_mol": 275}

### C=CC(SC=CC#CC)C(C)(C)C

{"bond": "C-C", "radicals_formed": "[CH]=CSC(C=C)C(C)(C)C + [C]#CC", "bond_dissociation_enthalpy_kj_per_mol": 582}
{"bond": "C-C", "radicals_formed": "[C]#CC=CSC(C=C)C(C)(C)C + methyl radical ([CH3])", "bond_dissociation_enthalpy_kj_per_mol": 494}
{"bond": "C-H", "radicals_formed": "[CH]=CC(SC=CC#CC)C(C)(C)C + hydrogen atom ([H])", "bond_dissociation_enthalpy_kj_per_mol": 465}
{"bond": "C-H", "radicals_formed": "C=[C]C(SC=CC#CC)C(C)(C)C + hydrogen atom ([H])", "bond_dissociation_enthalpy_kj_per_mol": 447}
{"bond": "C-H", "radicals_formed": "C=CC(S[C]=CC#CC)C(C)(C)C + hydrogen atom ([H])", "bond_dissociation_enthalpy_kj_per_mol": 441}
{"bond": "C-H", "radicals_formed": "[CH2]C(C)(C)C(C=C)SC=CC#CC + hydrogen atom ([H])", "bond_dissociation_enthalpy_kj_per_mol": 427}
{"bond": "C-H", "radicals_formed": "C=CC(SC=[C]C#CC)C(C)(C)C + hydrogen atom ([H])", "bond_dissociation_enthalpy_kj_per_mol": 425}
{"bond": "C-C", "radicals_formed": "vinyl radical ([CH]=C) + CC#CC=CS[CH]C(C)(C)C", "bond_dissociation_enthalpy_kj_per_mol": 392}
{"bond": "C-S", "radicals_formed": "C=CC([S])C(C)(C)C + [CH]=CC#CC", "bond_dissociation_enthalpy_kj_per_mol": 375}
{"bond": "C-H", "radicals_formed": "[CH2]C#CC=CSC(C=C)C(C)(C)C + hydrogen atom ([H])", "bond_dissociation_enthalpy_kj_per_mol": 361}
{"bond": "C-C", "radicals_formed": "C=CC(SC=CC#CC)[C](C)C + methyl radical ([CH3])", "bond_dissociation_enthalpy_kj_per_mol": 360}
{"bond": "C-H", "radicals_formed": "C=C[C](SC=CC#CC)C(C)(C)C + hydrogen atom ([H])", "bond_dissociation_enthalpy_kj_per_mol": 352}
{"bond": "C-C", "radicals_formed": "C=C[CH]SC=CC#CC + tert-butyl radical (C[C](C)C)", "bond_dissociation_enthalpy_kj_per_mol": 285}
{"bond": "C-S", "radicals_formed": "C=C[CH]C(C)(C)C + CC#CC=C[S]", "bond_dissociation_enthalpy_kj_per_mol": 213}